Tautomers (calculated, isolated molecules, 298.15 K, ±1.4 kJ/mol)

tautomer A,tautomer B,ΔH (A to B) (kJ/mol),ΔG (A to B) (kJ/mol)
CC(=O)CC(C)F,CC(O)=CC(C)F,40,43
CC(=O)CC(C)F,C=C(O)CC(C)F,47,52